Computed deprotonation enthalpies of C[N+]([O-])=CCC(=O)O (isolated molecules, 298.15 K, ±1.9 kJ/mol)

| ion formed | atom | deprotonation enthalpy (kJ/mol) |
| --- | --- | --- |
| C[N+]([O-])=C[CH-]C(=O)O | C | 1427 |
| C[N+]([O-])=CCC(=O)[O-] | O | 1427 |